**Calculated isomers (gas phase, 298.15 K, ±0.012 eV)**

C11H22N2

{"isomer": "CCN1[C@H](C)C[C@@H]2CCN(C)C[C@H]21", "relative_enthalpy_ev": 0.129}
{"isomer": "CCN1[C@H](C)C[C@H]2CCN(C)C[C@H]21", "relative_enthalpy_ev": 0.114}
{"isomer": "CCN1[C@H]2CN(C)CC[C@@H]2C[C@H]1C", "relative_enthalpy_ev": 0.032}
{"isomer": "CCN1[C@H]2CN(C)CC[C@H]2C[C@H]1C", "relative_enthalpy_ev": 0.000}

C19H25NO3S

{"isomer": "C[C@]1(CCO)c2sccc2CC[C@@H]1[C@@](N)(CO)Oc1ccccc1", "relative_enthalpy_ev": 0.098}
{"isomer": "C[C@]1(CCO)c2sccc2CC[C@H]1[C@@](N)(CO)Oc1ccccc1", "relative_enthalpy_ev": 0.097}
{"isomer": "C[C@]1(CCO)c2sccc2CC[C@H]1[C@](N)(CO)Oc1ccccc1", "relative_enthalpy_ev": 0.094}
{"isomer": "C[C@]1(CCO)c2sccc2CC[C@@H]1[C@](N)(CO)Oc1ccccc1", "relative_enthalpy_ev": 0.000}